Enthalpies of homolysis of O=CC1CCNCC1, computed (isolated molecules, 298.15 K, machine-learned potential, ±0.5 kcal/mol):

bond: radicals formed | enthalpy of homolysis (kcal/mol)
C-H: O=CC1[CH]CNCC1 + hydrogen atom, [H] | 100.6
N-H: O=CC1CC[N]CC1 + hydrogen atom, [H] | 95.8
C-H: O=CC1C[CH]NCC1 + hydrogen atom, [H] | 91.7
C-H: O=[C]C1CCNCC1 + hydrogen atom, [H] | 89.2
C-H: O=C[C]1CCNCC1 + hydrogen atom, [H] | 86.6
C-C: formyl radical, [CH]=O + [CH]1CCNCC1 | 82.8